## Calculated torsional profiles (gas phase, the rest relaxed at each angle, atoms numbered as in the SMILES, hydrogens last, ±0.4 kJ/mol)

### Cc1cccc(S(C)(=O)=O)c1

C5-C6-S7-C8 angle (degrees): torsional energy (kJ/mol)
- 0: 16
- 60: 4
- 120: 4
- 180: 17
- 240: 4
- 300: 4

### Cc1ccc(C=O)cc1

C4-C5-C6-O7 angle (degrees): torsional energy (kJ/mol)
- 0: 0
- 60: 23
- 120: 23
- 180: 0
- 240: 23
- 300: 23